Relaxed molecules, computed positions (Å). Atoms in the order of the SMILES, hydrogens last

CS(=O)(=O)[C@H]1CC[C@H](C(F)F)C1=O:

C1: at (1.619, -0.541, 2.663)
S2: at (0.287, 0.424, 2.032)
O3: at (0.825, 1.624, 1.452)
O4: at (-0.731, 0.511, 3.035)
C5: at (-0.351, -0.569, 0.680)
C6: at (-1.606, 0.087, 0.098)
C7: at (-1.096, 1.061, -0.980)
C8: at (0.192, 0.439, -1.527)
C9: at (0.005, -0.317, -2.821)
F10: at (-1.007, -1.224, -2.683)
F11: at (-0.361, 0.532, -3.812)
C12: at (0.662, -0.543, -0.460)
O13: at (1.663, -1.212, -0.519)
H14: at (2.094, 0.082, 3.418)
H15: at (2.310, -0.770, 1.857)
H16: at (1.216, -1.445, 3.111)
H17: at (-0.494, -1.576, 1.067)
H18: at (-2.201, 0.577, 0.864)
H19: at (-2.214, -0.695, -0.357)
H20: at (-0.864, 2.023, -0.531)
H21: at (-1.835, 1.216, -1.762)
H22: at (0.986, 1.168, -1.691)
H23: at (0.897, -0.856, -3.133)

Double bonds: S2=O3, S2=O4, C12=O13

CC(=O)OOCC(N)=O:

C1: at (1.977, -0.116, 1.900)
C2: at (1.437, 0.087, 0.516)
O3: at (1.671, 1.004, -0.217)
O4: at (0.629, -0.966, 0.208)
O5: at (0.218, -0.910, -1.179)
C6: at (-1.196, -1.018, -1.166)
C7: at (-1.939, 0.268, -0.837)
N8: at (-1.208, 1.396, -0.911)
O9: at (-3.127, 0.222, -0.582)
H10: at (2.111, 0.855, 2.365)
H11: at (2.946, -0.605, 1.821)
H12: at (1.318, -0.740, 2.494)
H13: at (-1.523, -1.803, -0.488)
H14: at (-1.445, -1.304, -2.188)
H15: at (-0.210, 1.365, -1.048)
H16: at (-1.660, 2.263, -0.687)

Double bonds: C2=O3, C7=O9

C[S@](=O)C[C@H]([SiH3])Cl:

C1: at (-1.205, 0.395, 2.505)
S2: at (0.431, 0.265, 1.777)
O3: at (0.940, 1.648, 1.603)
C4: at (-0.154, -0.229, 0.128)
C5: at (0.990, -0.166, -0.861)
Si6: at (0.445, -0.406, -2.649)
Cl7: at (2.200, -1.446, -0.490)
H8: at (-1.776, 1.140, 1.953)
H9: at (-1.071, 0.716, 3.535)
H10: at (-1.693, -0.578, 2.479)
H11: at (-0.586, -1.229, 0.190)
H12: at (-0.923, 0.496, -0.150)
H13: at (1.510, 0.786, -0.737)
H14: at (-0.498, 0.676, -2.995)
H15: at (-0.234, -1.710, -2.756)
H16: at (1.622, -0.358, -3.530)

Double bond: S2=O3

[N-]=[N+]=NC(=O)c1ccc(CN)o1:

N1: at (2.945, -2.250, -3.996)
N2: at (2.096, -1.909, -3.344)
N3: at (1.088, -1.565, -2.693)
C4: at (1.449, -0.965, -1.450)
O5: at (2.584, -0.804, -1.076)
C6: at (0.256, -0.579, -0.710)
C7: at (-1.076, -0.680, -0.987)
C8: at (-1.750, -0.114, 0.133)
C9: at (-0.781, 0.282, 1.005)
C10: at (-0.808, 0.960, 2.332)
N11: at (-0.175, 2.274, 2.371)
O12: at (0.447, 0.003, 0.503)
H13: at (-1.500, -1.103, -1.879)
H14: at (-2.810, -0.014, 0.278)
H15: at (-1.849, 1.058, 2.638)
H16: at (-0.314, 0.327, 3.069)
H17: at (-0.602, 2.885, 1.687)
H18: at (0.800, 2.191, 2.117)

Double bonds: N1=N2, N2=N3, C4=O5
Aromatic bonds: C6:C7, C6:O12, C7:C8, C8:C9, C9:O12

C(/Cc1ccccc1)=N\CC1CC1:

C1: at (0.149, 1.275, -1.058)
C2: at (1.268, 0.549, -1.740)
C3: at (1.868, -0.478, -0.809)
C4: at (3.213, -0.438, -0.452)
C5: at (3.748, -1.387, 0.414)
C6: at (2.938, -2.387, 0.936)
C7: at (1.590, -2.434, 0.589)
C8: at (1.059, -1.485, -0.276)
N9: at (-1.057, 1.141, -1.422)
C10: at (-2.066, 1.808, -0.614)
C11: at (-2.948, 0.784, 0.043)
C12: at (-3.603, 1.120, 1.351)
C13: at (-2.465, 0.133, 1.306)
H14: at (0.421, 1.891, -0.190)
H15: at (0.868, 0.074, -2.635)
H16: at (2.040, 1.259, -2.041)
H17: at (3.847, 0.340, -0.857)
H18: at (4.794, -1.341, 0.681)
H19: at (3.350, -3.124, 1.611)
H20: at (0.955, -3.209, 0.992)
H21: at (0.009, -1.514, -0.539)
H22: at (-2.660, 2.444, -1.272)
H23: at (-1.613, 2.445, 0.158)
H24: at (-3.507, 0.159, -0.638)
H25: at (-3.404, 2.094, 1.773)
H26: at (-4.596, 0.740, 1.535)
H27: at (-2.692, -0.909, 1.464)
H28: at (-1.507, 0.454, 1.691)

Double bond: C1=N9
Aromatic bonds: C3:C4, C3:C8, C4:C5, C5:C6, C6:C7, C7:C8

[SiH3]C=C=Cc1ccncc1:

Si1: at (-1.073, -3.270, 1.366)
C2: at (-0.930, -2.483, -0.316)
C3: at (-1.052, -1.191, -0.460)
C4: at (-1.166, 0.115, -0.544)
C5: at (-0.036, 1.048, -0.447)
C6: at (-0.255, 2.422, -0.514)
C7: at (0.828, 3.287, -0.422)
N8: at (2.091, 2.887, -0.268)
C9: at (2.293, 1.566, -0.204)
C10: at (1.283, 0.620, -0.287)
H11: at (-1.292, -2.207, 2.361)
H12: at (-2.203, -4.219, 1.381)
H13: at (0.162, -4.014, 1.680)
H14: at (-0.752, -3.091, -1.198)
H15: at (-2.151, 0.540, -0.700)
H16: at (-1.254, 2.815, -0.638)
H17: at (0.671, 4.358, -0.473)
H18: at (3.321, 1.250, -0.081)
H19: at (1.518, -0.433, -0.230)

Double bonds: C2=C3, C3=C4
Aromatic bonds: C5:C6, C5:C10, C6:C7, C7:N8, N8:C9, C9:C10